Enthalpies of isomers (computed, gas phase, 298.15 K)

**C6H11NOS (±0.8 kJ/mol)**

isomer	relative enthalpy (kJ/mol)
C1CS[C@H]2OCN[C@H]2C1	0.0
C1CS[C@H]2OCN[C@@H]2C1	1.2

**C3H6BNO4 (±1.7 kJ/mol)**

isomer	relative enthalpy (kJ/mol)
O=C(O)C/N=C/B(O)O	0.0
O=C1N[C@H](B(O)O)[C@@H]1O	37.1
CC(=O)O/N=C/B(O)O	113.3
C=NOC(=O)CB(O)O	118.2
O=[N+]([O-])C/C=C\B(O)O	286.6
O=[N+]([O-])/C=C\CB(O)O	286.6

**C3H7BF2O3 (±1.7 kJ/mol)**

isomer	relative enthalpy (kJ/mol)
OB(O)C[C@H](O)C(F)F	0.0
OB(O)COCC(F)F	62.7

**C11H11N7O3S (±4 kJ/mol)**

isomer	relative enthalpy (kJ/mol)
Nc1cocc1Cc1cc(NS(=O)(=O)c2ncn[nH]2)ncn1	0.0
C#Cc1cc(N)cc(NC(=O)Nc2c[nH]nn2)c1S(N)(=O)=O	63.1